Bonds broken and formed, calculated (gas phase, 298.15 K, bond dissociation enthalpies in kJ/mol, machine-learned potential, ±2 kJ/mol):

C#CCOC(=O)NCCN + O -> NCCNO + C#CCOC=O: ΔH 245 kJ/mol
  broken: N-C in C#CCOC(=O)NCCN 427, O-H in O 496
  formed: N-O in NCCNO 262, C-H in C#CCOC=O 416

C#CCOC(=O)NCCl + F -> O=C(NCCl)OCF + C#C: ΔH 36 kJ/mol
  broken: C-C in C#CCOC(=O)NCCl 507, F-H in F 570
  formed: C-F in O=C(NCCl)OCF 484, C-H in C#C 557

C=CCNC(=O)OCBr + OO -> C=CCNC(=O)O + OOCBr: ΔH -35 kJ/mol
  broken: C-O in C=CCNC(=O)OCBr 396, O-O in OO 210
  formed: C-O in C=CCNC(=O)O 457, O-O in OOCBr 184